# Isomers (calculated, isolated molecules, 298.15 K)

## C14H19NO2 (±0.7 kcal/mol)

| isomer | enthalpy above the lowest of these (kcal/mol) |
| --- | --- |
| CO/C(COc1ccccc1)=N/CC1CCC1 | 57.9 |
| CO/C(CCC(C)=O)=N/CCc1ccccc1 | 22.3 |
| CC[C@@H](C(C)=O)C(=O)NCCc1ccccc1 | 0.0 |

## C7H9BO3S (±0.5 kcal/mol)

| isomer | enthalpy above the lowest of these (kcal/mol) |
| --- | --- |
| OB(O)CO/C=C\c1cccs1 | 24.9 |
| CC(=O)Cc1ccc(B(O)O)s1 | 0.0 |

## C13H9N3OS (±0.8 kcal/mol)

| isomer | enthalpy above the lowest of these (kcal/mol) |
| --- | --- |
| CSC#Cc1nccc(C(=O)c2cccnc2)n1 | 63.1 |
| O=C(Cc1cnsc1)c1ccc2nnccc2c1 | 39.2 |
| Oc1cncnc1Sc1cnc2ccccc2c1 | 14.5 |
| O=C(Nc1nncs1)c1ccc2ccccc2c1 | 8.0 |
| O=C(Nc1cccc2ncncc12)c1ccsc1 | 4.5 |
| O=C(Nc1cc2ncccc2cn1)c1cccs1 | 0.0 |

## C8H10O (±0.19 kcal/mol)

| isomer | enthalpy above the lowest of these (kcal/mol) |
| --- | --- |
| CC#C/C=C/CC(C)=O | 1.3 |
| CC#C/C=C\CC(C)=O | 0.0 |

## C7H9ClO2 (±0.2 kcal/mol)

| isomer | enthalpy above the lowest of these (kcal/mol) |
| --- | --- |
| O=C(/C=C\CCl)C[C@@H]1CO1 | 1.5 |
| O=C(/C=C/CCl)C[C@@H]1CO1 | 0.0 |

## C6H9F2NO (±0.2 kcal/mol)

| isomer | enthalpy above the lowest of these (kcal/mol) |
| --- | --- |
| C=CCC/C(=N/O)C(F)F | 2.9 |
| C=CCC/C(=N\O)C(F)F | 0.0 |

## C13H27OPSi (±0.7 kcal/mol)

| isomer | enthalpy above the lowest of these (kcal/mol) |
| --- | --- |
| CP(C)[C@@]12CCCC[C@@H]1[C@@H]([Si](C)(C)C)OC2 | 5.2 |
| CP(C)[C@@H]1CC[C@@H]2CC[C@H]([Si](C)(C)C)[C@@H]2O1 | 0.0 |

## C12H23N (±0.6 kcal/mol)

| isomer | enthalpy above the lowest of these (kcal/mol) |
| --- | --- |
| C1CCN[C@@H]2CCCCC[C@H]2CC1 | 19.8 |
| C[C@@]12CCCC[C@H]1CCC[C@H]2CN | 0.0 |